Calculated conformers of CN[C@H]1CC[C@@H](S)CS1 (isolated molecules, atoms numbered as in the SMILES, hydrogens last, machine-learned potential, ±0.1 kcal/mol):

| conformer | shape | energy above the lowest (kcal/mol) |
| --- | --- | --- |
| 1 | C1-N2-C3-C4 174°; C5-C6-S7-H20 -178°; N2 on C3 axial; S7 on C6 equatorial | 0.00 |
| 2 | C1-N2-C3-C4 173°; C5-C6-S7-H20 58°; N2 on C3 axial; S7 on C6 equatorial | 0.00 |
| 3 | C1-N2-C3-C4 70°; C5-C6-S7-H20 58°; N2 on C3 axial; S7 on C6 equatorial | 0.56 |
| 4 | C1-N2-C3-C4 -60°; C5-C6-S7-H20 81°; N2 on C3 equatorial; S7 on C6 axial | 1.43 |
| 5 | C1-N2-C3-C4 162°; C5-C6-S7-H20 79°; N2 on C3 equatorial; S7 on C6 axial | 2.21 |